# Bond dissociation enthalpies of CC=Cc1cccc(CC)c1 (computed, gas phase, 298.15 K, from a machine-learned potential, ±2 kJ/mol)

bond	radicals formed	bond dissociation enthalpy (kJ/mol)
C-C	[CH3] + [CH]=Cc1cccc(CC)c1	425
C-C	[CH]=CC + CCc1c[c]ccc1	487
C-C	CC=Cc1c[c]ccc1 + [CH2]C	427
C-C	[CH2]c1cccc(C=CC)c1 + [CH3]	324
C-H	[CH2]C=Cc1cccc(CC)c1 + [H]	346
C-H	C[C]=Cc1cccc(CC)c1 + [H]	451
C-H	CC=[C]c1cccc(CC)c1 + [H]	435
C-H	CC=Cc1[c]ccc(CC)c1 + [H]	469
C-H	CC=Cc1c[c]cc(CC)c1 + [H]	470
C-H	CC=Cc1cc[c]c(CC)c1 + [H]	472
C-H	C[CH]c1cccc(C=CC)c1 + [H]	365
C-H	[CH2]Cc1cccc(C=CC)c1 + [H]	425
C-H	CC=Cc1[c]c(CC)ccc1 + [H]	468